Effects of one substituent, computed (gas phase, 298.15 K, ±2 kJ/mol)

**Bond dissociation enthalpy**

substituent: molecule | product | bond dissociation enthalpy (kJ/mol)
vinyl: C=CCOC(=O)CC(C)C | C=C[CH]OC(=O)CC(C)C + [H] | 347.9
phenyl: CC(C)CC(=O)OCc1ccccc1 | CC(C)CC(=O)O[CH]c1ccccc1 + [H] | 363.3
acetyl: CC(=O)COC(=O)CC(C)C | CC(=O)[CH]OC(=O)CC(C)C + [H] | 380.7
methoxycarbonyl: COC(=O)COC(=O)CC(C)C | COC(=O)[CH]OC(=O)CC(C)C + [H] | 390.3
cyclopropyl: CC(C)CC(=O)OCC1CC1 | CC(C)CC(=O)O[CH]C1CC1 + [H] | 403.9
methyl: CCOC(=O)CC(C)C | C[CH]OC(=O)CC(C)C + [H] | 409.1
ethyl: CCCOC(=O)CC(C)C | CC[CH]OC(=O)CC(C)C + [H] | 410.3
tert-butyl: CC(C)CC(=O)OCC(C)(C)C | CC(C)CC(=O)O[CH]C(C)(C)C + [H] | 413.7
aminomethyl: CC(C)CC(=O)OCCN | CC(C)CC(=O)O[CH]CN + [H] | 415.8
phenoxy: CC(C)CC(=O)OCOc1ccccc1 | CC(C)CC(=O)O[CH]Oc1ccccc1 + [H] | 416.7
trifluoromethyl: CC(C)CC(=O)OCC(F)(F)F | CC(C)CC(=O)O[CH]C(F)(F)F + [H] | 417.1
fluoro: CC(C)CC(=O)OCF | CC(C)CC(=O)O[CH]F + [H] | 424.9

**Deprotonation enthalpy**

substituent: molecule | product | deprotonation enthalpy (kJ/mol)
4-fluorophenyl: O=C(CS)C(=O)Cc1ccc(F)cc1 | O=C([CH-]S)C(=O)Cc1ccc(F)cc1 | 1404.7
dimethylphosphino: CP(C)CC(=O)C(=O)CS | CP(C)CC(=O)C(=O)[CH-]S | 1412.2
2-oxopropyl: CC(=O)CCC(=O)C(=O)CS | CC(=O)CCC(=O)C(=O)[CH-]S | 1420.6
isopropyl: CC(C)CC(=O)C(=O)CS | CC(C)CC(=O)C(=O)[CH-]S | 1425.8
ethyl: CCCC(=O)C(=O)CS | CCCC(=O)C(=O)[CH-]S | 1429.1
H: CC(=O)C(=O)CS | CC(=O)C(=O)[CH-]S | 1429.6

**Proton affinity**

substituent: molecule | product | proton affinity (kJ/mol)
nitro: CC(C)(C)c1cc([N+](=O)[O-])[nH]n1 | CC(C)(C)c1cc([N+](=O)[O-])[nH][nH+]1 | 864.9
cyano: CC(C)(C)c1cc(C#N)[nH]n1 | CC(C)(C)c1cc(C#N)[nH][nH+]1 | 870.6
formyl: CC(C)(C)c1cc(C=O)[nH]n1 | CC(C)(C)c1cc(C=O)[nH][nH+]1 | 894.6
fluoro: CC(C)(C)c1cc(F)[nH]n1 | CC(C)(C)c1cc(F)[nH][nH+]1 | 908.4
acetyl: CC(=O)c1cc(C(C)(C)C)n[nH]1 | CC(=O)c1cc(C(C)(C)C)[nH+][nH]1 | 912.2
phenyl: CC(C)(C)c1cc(-c2ccccc2)[nH]n1 | CC(C)(C)c1cc(-c2ccccc2)[nH][nH+]1 | 949.0
ethyl: CCc1cc(C(C)(C)C)n[nH]1 | CCc1cc(C(C)(C)C)[nH+][nH]1 | 949.7
hydroxymethyl: CC(C)(C)c1cc(CO)[nH]n1 | CC(C)(C)c1cc(CO)[nH][nH+]1 | 950.1
isopropyl: CC(C)c1cc(C(C)(C)C)n[nH]1 | CC(C)c1cc(C(C)(C)C)[nH+][nH]1 | 952.9
cyclopropyl: CC(C)(C)c1cc(C2CC2)[nH]n1 | CC(C)(C)c1cc(C2CC2)[nH][nH+]1 | 953.9
amino: CC(C)(C)c1cc(N)[nH]n1 | CC(C)(C)c1cc(N)[nH][nH+]1 | 962.3
aminomethyl: CC(C)(C)c1cc(CN)[nH]n1 | CC(C)(C)c1cc(CN)[nH][nH+]1 | 962.4